Conformers of CC(=O)Nc1ccc(Oc2ncn[nH]2)c(O)c1 (computed, gas phase, atoms numbered as in the SMILES, hydrogens last, ±0.4 kJ/mol):

conformer: shape | energy above the lowest (kJ/mol)
1: C1-C2-N4-C5 -177°; C2-N4-C5-C6 -1°; C7-C8-O9-C10 -126°; C8-O9-C10-N11 -29°; C8-C15-O16-H26 -40°; hydrogen bond O16-H···N11 1.79 Å | 0.0
2: C1-C2-N4-C5 178°; C2-N4-C5-C6 7°; C7-C8-O9-C10 127°; C8-O9-C10-N11 30°; C8-C15-O16-H26 39°; hydrogen bond O16-H···N11 1.79 Å | 0.3
3: C1-C2-N4-C5 -176°; C2-N4-C5-C6 178°; C7-C8-O9-C10 -126°; C8-O9-C10-N11 -28°; C8-C15-O16-H26 -40°; hydrogen bond O16-H···N11 1.81 Å | 3.3
4: C1-C2-N4-C5 176°; C2-N4-C5-C6 -175°; C7-C8-O9-C10 -48°; C8-O9-C10-N11 -8°; C8-C15-O16-H26 0° | 12.8
5: C1-C2-N4-C5 176°; C2-N4-C5-C6 2°; C7-C8-O9-C10 -58°; C8-O9-C10-N11 -9°; C8-C15-O16-H26 0° | 12.9